**Bond lengths and angles, calculated (isolated molecules, atoms numbered as in the SMILES, hydrogens last)**

COc1ccc(-c2ncccc2B(O)O)cc1

bond: length (Å)
C1-O2: 1.415
O2-C3: 1.357
C3:C4: 1.391
C4:C5: 1.395
C5:C6: 1.391
C6-C7: 1.483
C7:N8: 1.342
N8:C9: 1.332
C9:C10: 1.388
C10:C11: 1.385
C11:C12: 1.400
C12-B13: 1.573
B13-O14: 1.361
B13-O15: 1.365
C6:C16: 1.402
C16:C17: 1.381
C17:C3: 1.399
C12:C7: 1.409

angle: value (degrees)
C1-O2-C3: 117.0
O2-C3-C4: 124.5
O2-C3-C17: 115.7
C4-C3-C17: 119.8
C3-C4-C5: 119.4
C4-C5-C6: 121.5
C5-C6-C7: 121.6
C5-C6-C16: 118.3
C7-C6-C16: 120.0
C6-C7-N8: 114.1
C6-C7-C12: 122.6
N8-C7-C12: 123.3
C7-N8-C9: 118.2
N8-C9-C10: 123.5

CC(=O)C[C@@H]1N[C@@H]1c1ccncc1

bond: length (Å)
C1-C2: 1.505
C2=O3: 1.211
C2-C4: 1.517
C4-C5: 1.499
C5-N6: 1.473
N6-C7: 1.471
C7-C8: 1.487
C8:C9: 1.395
C9:C10: 1.387
C10:N11: 1.338
N11:C12: 1.333
C12:C13: 1.392
C7-C5: 1.481
C13:C8: 1.390

angle: value (degrees)
C1-C2-O3: 122.2
C1-C2-C4: 116.2
O3-C2-C4: 121.6
C2-C4-C5: 112.6
C4-C5-N6: 120.0
C4-C5-C7: 120.4
N6-C5-C7: 59.7
C5-N6-C7: 60.4
N6-C7-C8: 121.6
N6-C7-C5: 59.8
C8-C7-C5: 120.4
C7-C8-C9: 119.8
C7-C8-C13: 122.8
C9-C8-C13: 117.4

CC(=O)C[C@@H]1N[C@H]1c1ccncc1

bond: length (Å)
C1-C2: 1.505
C2=O3: 1.210
C2-C4: 1.518
C4-C5: 1.497
C5-N6: 1.461
N6-C7: 1.476
C7-C8: 1.481
C8:C9: 1.395
C9:C10: 1.387
C10:N11: 1.336
N11:C12: 1.334
C12:C13: 1.390
C7-C5: 1.484
C13:C8: 1.391

angle: value (degrees)
C1-C2-O3: 122.3
C1-C2-C4: 116.3
O3-C2-C4: 121.4
C2-C4-C5: 111.8
C4-C5-N6: 115.0
C4-C5-C7: 121.5
N6-C5-C7: 60.2
C5-N6-C7: 60.7
N6-C7-C8: 120.2
N6-C7-C5: 59.2
C8-C7-C5: 120.4
C7-C8-C9: 122.7
C7-C8-C13: 120.4
C9-C8-C13: 117.0

Cc1ccc([C@@H]2CC[C@H](CCO)C2=O)cc1

bond: length (Å)
C1-C2: 1.502
C2:C3: 1.392
C3:C4: 1.391
C4:C5: 1.392
C5-C6: 1.499
C6-C7: 1.532
C7-C8: 1.537
C8-C9: 1.538
C9-C10: 1.529
C10-C11: 1.517
C11-O12: 1.420
C9-C13: 1.530
C13=O14: 1.207
C5:C15: 1.396
C15:C16: 1.388
C16:C2: 1.395
C13-C6: 1.526

angle: value (degrees)
C1-C2-C3: 121.1
C1-C2-C16: 120.9
C3-C2-C16: 118.0
C2-C3-C4: 120.9
C3-C4-C5: 121.0
C4-C5-C6: 120.5
C4-C5-C15: 118.3
C6-C5-C15: 121.2
C5-C6-C7: 117.7
C5-C6-C13: 115.3
C7-C6-C13: 102.2
C6-C7-C8: 103.9
C7-C8-C9: 105.8
C8-C9-C10: 116.5

O=C(Oc1cncnc1/C=N/c1ccccc1)C1CCCCC1

bond: length (Å)
O1=C2: 1.197
C2-O3: 1.374
O3-C4: 1.376
C4:C5: 1.386
C5:N6: 1.331
N6:C7: 1.333
C7:N8: 1.328
N8:C9: 1.341
C9-C10: 1.472
C10=N11: 1.272
N11-C12: 1.410
C12:C13: 1.395
C13:C14: 1.388
C14:C15: 1.393
C15:C16: 1.390
C16:C17: 1.390
C2-C18: 1.513
C18-C19: 1.529
C19-C20: 1.526
C20-C21: 1.526
C21-C22: 1.526
C22-C23: 1.525
C9:C4: 1.395
C17:C12: 1.396
C23-C18: 1.531

angle: value (degrees)
O1-C2-O3: 122.2
O1-C2-C18: 126.1
O3-C2-C18: 111.5
C2-O3-C4: 117.0
O3-C4-C5: 116.9
O3-C4-C9: 125.5
C5-C4-C9: 117.6
C4-C5-N6: 122.7
C5-N6-C7: 115.4
N6-C7-N8: 126.8
C7-N8-C9: 117.8
N8-C9-C10: 114.0
N8-C9-C4: 119.7
C10-C9-C4: 126.3